# Calculated geometry and vibrations (gas phase, Å, at the energy minimum)

## CC(C)(C)c1cnc(C=O)cn1, C9H12N2O

Frequencies (harmonic, cm-1): 48, 61, 135, 152, 214, 247, 249, 280, 293, 327, 340, 346, 395, 420, 456, 496, 574, 589, 641, 730, 802, 843, 882, 932, 952, 959, 967, 974, 1024, 1045, 1053, 1053, 1163, 1200, 1246, 1247, 1266, 1320, 1327, 1366, 1395, 1398, 1402, 1429, 1485, 1496, 1497, 1507, 1513, 1514, 1534, 1574, 1616, 1762, 2976, 3030, 3032, 3036, 3105, 3108, 3109, 3114, 3131, 3134, 3196, 3211
Zero-point energy: 124.3 kcal/mol
Entropy at 298.15 K (vibrations below 60 cm^-1 counted as 60): 440.4 J/(mol K)
Rotational constants (GHz): 2.483, 0.507, 0.463

24
C9H12N2O
H 1.149 -0.951 -2.216
C 0.005 2.110 -1.078
H 1.960 -0.167 2.675
H -0.868 2.469 -0.531
H 1.191 0.617 -3.031
C 0.078 -1.196 2.519
H -2.222 0.569 -1.541
H -0.743 -2.456 4.097
C -0.059 0.592 -1.271
H 0.899 2.388 -0.524
H -1.917 -1.116 -0.021
H -1.287 0.732 -3.024
C -1.319 0.236 -2.054
C 0.130 -1.827 3.862
N -0.999 -1.464 1.781
N 1.048 0.194 0.853
H 0.025 2.603 -2.050
C 1.172 0.128 -2.056
C 1.097 -0.368 2.054
H -1.396 -0.837 -2.233
C -1.045 -0.898 0.576
C -0.029 -0.065 0.096
H 2.085 0.379 -1.520
O 1.045 -1.672 4.636

## CC(C)(C)c1cnc(S)cn1, C8H12N2S

Frequencies (harmonic, cm-1): 51, 68, 168, 198, 229, 245, 274, 279, 296, 324, 343, 350, 413, 419, 451, 477, 572, 604, 645, 799, 800, 869, 904, 920, 950, 955, 959, 966, 1040, 1053, 1054, 1133, 1187, 1196, 1247, 1255, 1324, 1336, 1349, 1395, 1400, 1428, 1484, 1492, 1497, 1502, 1508, 1514, 1532, 1560, 1610, 2718, 3029, 3030, 3034, 3103, 3105, 3107, 3112, 3128, 3131, 3170, 3209
Zero-point energy: 117.9 kcal/mol
Entropy at 298.15 K (vibrations below 60 cm^-1 counted as 60): 433.7 J/(mol K)
Rotational constants (GHz): 2.618, 0.494, 0.456

23
C8H12N2S
H 0.244 -1.819 -1.781
H -1.466 -2.247 -1.648
C -1.275 0.464 -1.811
N 0.602 -0.615 1.252
H -2.132 0.047 -2.337
C 0.958 1.247 -0.161
H -0.445 0.518 -2.517
H 3.972 2.543 1.846
N 2.006 1.687 0.548
S 3.711 1.467 2.595
H -1.945 -1.115 1.179
H -3.015 -0.892 -0.215
H 0.694 1.844 -1.022
C 0.244 0.101 0.172
H -2.420 0.512 0.679
C -0.613 -1.834 -1.108
C 2.343 0.967 1.608
H -0.381 -2.486 -0.268
C -0.944 -0.422 -0.614
C 1.635 -0.190 1.959
H 1.919 -0.771 2.828
H -1.535 1.478 -1.503
C -2.156 -0.483 0.319

## CC(C)c1cnc(-c2ccccc2)cn1, C13H14N2

Frequencies (harmonic, cm-1): 31, 48, 62, 101, 138, 198, 226, 239, 254, 274, 350, 365, 410, 418, 442, 486, 517, 599, 619, 625, 652, 706, 711, 768, 820, 830, 860, 916, 926, 935, 944, 959, 979, 992, 1008, 1016, 1035, 1050, 1071, 1092, 1102, 1138, 1174, 1177, 1198, 1200, 1258, 1292, 1324, 1338, 1344, 1347, 1358, 1398, 1410, 1417, 1482, 1493, 1499, 1507, 1508, 1523, 1544, 1568, 1619, 1634, 1654, 3037, 3038, 3040, 3114, 3116, 3122, 3126, 3168, 3179, 3183, 3190, 3198, 3207, 3213
Zero-point energy: 151.7 kcal/mol
Entropy at 298.15 K (vibrations below 60 cm^-1 counted as 60): 475.7 J/(mol K)
Rotational constants (GHz): 2.143, 0.267, 0.251

29
C13H14N2
N 1.305 -0.006 -0.494
C -1.448 0.847 -2.929
C 2.596 -0.221 2.036
H -1.957 -1.199 -3.462
C -0.823 -0.037 0.554
H -2.885 2.135 -1.969
H -1.435 2.982 -2.514
C -0.732 0.474 -1.660
H -2.959 0.031 -4.242
C 0.614 -1.321 2.845
C 1.263 -0.592 1.847
C 1.281 -1.664 4.015
C -2.145 2.196 -2.767
H 3.123 -1.545 5.112
H -0.408 -1.645 2.703
H -1.425 -0.152 1.446
H 3.098 0.334 1.257
H 1.255 0.490 -2.491
C 0.654 0.330 -1.604
C 2.605 -1.281 4.201
H 0.770 -2.235 4.776
N -1.470 0.295 -0.558
H 4.289 -0.262 3.345
C 0.565 -0.210 0.602
H -3.194 -0.351 -2.531
C 3.260 -0.561 3.207
H -0.695 0.932 -3.716
C -2.449 -0.238 -3.318
H -2.653 2.474 -3.690

## CC(C)c1cnc(C(=O)O)cn1, C8H10N2O2

Frequencies (harmonic, cm-1): 36, 69, 96, 147, 188, 230, 233, 264, 286, 344, 386, 422, 474, 539, 566, 632, 654, 712, 741, 746, 829, 848, 916, 934, 943, 979, 982, 1049, 1087, 1138, 1145, 1177, 1207, 1262, 1278, 1316, 1331, 1347, 1400, 1402, 1419, 1435, 1494, 1500, 1509, 1510, 1527, 1577, 1629, 1837, 3040, 3041, 3045, 3118, 3120, 3126, 3130, 3186, 3209, 3650
Zero-point energy: 110.7 kcal/mol
Entropy at 298.15 K (vibrations below 60 cm^-1 counted as 60): 435.2 J/(mol K)
Rotational constants (GHz): 2.671, 0.474, 0.440

22
C8H10N2O2
H -2.464 0.268 2.806
H -1.493 -1.494 1.335
H 1.736 2.116 -0.916
C -0.946 -0.566 1.515
H 0.755 -1.599 2.394
H -1.411 1.471 2.048
O 2.435 1.746 -3.406
O 1.548 -0.102 -4.286
H 0.961 -0.793 -3.938
C -0.324 -1.007 -0.901
C 0.061 -0.797 2.640
C -0.230 -0.209 0.242
N 0.507 0.909 0.239
H 0.636 0.112 2.815
H -0.920 -1.909 -0.897
H -0.458 -1.061 3.560
C -1.939 0.532 1.889
C 1.136 1.217 -0.892
N 0.305 -0.700 -2.032
C 1.036 0.415 -2.023
H -2.678 0.683 1.103
C 1.748 0.768 -3.293

## CC(C)c1cnc(C2CC2)cn1, C10H14N2

Frequencies (harmonic, cm-1): 34, 63, 82, 143, 176, 208, 229, 264, 289, 305, 385, 418, 457, 472, 600, 601, 649, 698, 795, 809, 837, 839, 901, 915, 931, 933, 944, 958, 979, 1051, 1056, 1078, 1090, 1090, 1129, 1140, 1180, 1190, 1212, 1218, 1245, 1269, 1320, 1336, 1348, 1397, 1398, 1416, 1443, 1461, 1493, 1499, 1505, 1508, 1515, 1532, 1574, 1629, 3036, 3037, 3039, 3113, 3116, 3121, 3126, 3149, 3151, 3164, 3168, 3181, 3241, 3253
Zero-point energy: 140.3 kcal/mol
Entropy at 298.15 K (vibrations below 60 cm^-1 counted as 60): 442.0 J/(mol K)
Rotational constants (GHz): 2.889, 0.456, 0.444

26
C10H14N2
N 1.072 1.042 0.158
C 0.572 3.931 0.439
H -1.883 -2.765 1.202
C 1.024 3.751 -0.972
H -1.204 -3.115 -1.262
C -0.199 -3.353 -0.919
H 0.858 4.556 -1.672
H 2.063 -0.685 0.686
H -0.804 -4.094 1.648
C -0.092 1.548 -0.256
H -1.153 3.347 -0.827
C -0.861 -3.019 1.483
H 1.160 3.451 1.207
C -0.190 3.004 -0.477
C 1.118 -0.275 0.352
N -1.142 -0.604 -0.269
H 0.094 4.858 0.714
H -0.630 -2.514 2.420
H -2.134 1.120 -0.804
H 1.122 -2.828 0.688
C 0.100 -2.598 0.374
H 1.908 3.154 -1.131
H 0.503 -3.082 -1.707
C 0.024 -1.112 0.146
C -1.190 0.709 -0.466
H -0.133 -4.428 -0.755

## CC(C)c1cnc(F)cn1, C7H9FN2

Frequencies (harmonic, cm-1): 45, 92, 188, 217, 234, 265, 295, 424, 431, 446, 447, 582, 584, 647, 729, 801, 878, 917, 922, 935, 950, 979, 1047, 1086, 1140, 1183, 1202, 1256, 1289, 1326, 1347, 1348, 1400, 1416, 1418, 1493, 1500, 1508, 1509, 1526, 1598, 1630, 3039, 3040, 3043, 3116, 3119, 3124, 3128, 3186, 3199
Zero-point energy: 96.1 kcal/mol
Entropy at 298.15 K (vibrations below 60 cm^-1 counted as 60): 393.0 J/(mol K)
Rotational constants (GHz): 3.466, 0.764, 0.722

19
C7H9FN2
F 3.031 -1.915 -2.348
H -2.872 0.430 1.138
H 0.260 1.372 -2.063
C 0.196 0.046 -0.366
C -0.875 0.784 0.392
H -1.815 -0.987 1.182
C 0.661 0.480 -1.602
H 2.066 -2.608 -0.034
C 1.646 -1.711 -0.468
C -2.094 -0.110 0.600
C 2.081 -1.240 -1.704
N 1.616 -0.169 -2.283
H -2.506 -0.448 -0.351
H -1.105 1.826 2.272
H -1.168 1.645 -0.214
H 0.520 1.946 1.588
C -0.332 1.283 1.729
H -0.011 0.437 2.335
N 0.701 -1.063 0.197